Bond strengths, computed (gas phase, 298.15 K, ±1.8 kJ/mol)

OCCC#CCBr:

bond: radicals formed | bond dissociation enthalpy (kJ/mol)
C-Br: [CH2]C#CCCO + bromine atom, [Br] | 240
C-C: [CH2]O + [CH2]C#CCBr | 319
C-H: OCCC#C[CH]Br + hydrogen atom, [H] | 370
C-H: OC[CH]C#CCBr + hydrogen atom, [H] | 377
C-H: O[CH]CC#CCBr + hydrogen atom, [H] | 401
C-O: hydroxyl radical, [OH] + [CH2]CC#CCBr | 403
O-H: [O]CCC#CCBr + hydrogen atom, [H] | 444
C-C: [C]#CCCO + [CH2]Br | 510
C-C: [CH2]CO + [C]#CCBr | 533

OCCC#CCS:

C-S: [CH2]C#CCCO + sulfanyl radical, [SH] | 259
C-C: [CH2]O + [CH2]C#CCS | 320
C-H: OCCC#C[CH]S + hydrogen atom, [H] | 353
S-H: OCCC#CC[S] + hydrogen atom, [H] | 366
C-H: OC[CH]C#CCS + hydrogen atom, [H] | 378
C-H: O[CH]CC#CCS + hydrogen atom, [H] | 400
C-O: hydroxyl radical, [OH] + [CH2]CC#CCS | 403
O-H: [O]CCC#CCS + hydrogen atom, [H] | 444
C-C: [C]#CCCO + [CH2]S | 487
C-C: [CH2]CO + [C]#CCS | 529